# Calculated enthalpies of isomers (gas phase, 298.15 K, ±0.014 eV)

## C4H9NO3

isomer: enthalpy above the lowest of these (eV)
CC(=O)OCOCN: 0.928
COCN(C)C(=O)O: 0.704
CC(=O)NCCOO: 2.982
NCC(=O)OCCO: 0.939
NC(=O)COCCO: 0.985
COCNOC(C)=O: 2.533
NC[C@H](O)C(=O)CO: 1.246
CN[C@H](OC)C(=O)O: 1.147
COC[C@H](N=O)OC: 4.377
CC(=O)O[C@](C)(N)O: 0.000
N[C@H](CO)CC(=O)O: 0.363
CN(C)CC(=O)OO: 3.620

## C2H5NO4

CC(O)(O)[N+](=O)[O-]: 0.000
O=[N+]([O-])CCOO: 3.119
C[C@H](OO)[N+](=O)[O-]: 2.856
O=[N+]([O-])CC(O)O: 0.292
C[C@H](O)O[N+](=O)[O-]: 1.321
O=[N+]([O-])COCO: 0.822

## C6H9ClOS

O=C1CC[C@H](S)C[C@H]1Cl: 0.023
CC(=O)[C@H]1C[C@H](Cl)CS1: 0.000
O=C[C@H]1CCCS[C@@H]1Cl: 0.321

## C9H12F2O

C=CO[C@H](/C=C/C1CC1)C(F)F: 0.000
C=CO[C@H](/C=C\C1CC1)C(F)F: 0.050

## C8H17BClNO2

NC[C@H]1CC[C@H](Cl)C[C@H](B(O)O)C1: 0.000
NC[C@H]1CC[C@@H](Cl)C[C@@H](B(O)O)C1: 0.082
NC[C@H]1CC[C@H](Cl)C[C@@H](B(O)O)C1: 0.171
NC[C@H]1CC[C@@H](Cl)C[C@H](B(O)O)C1: 0.098

## C13H16O

CO/C(=C/c1ccc(C)cc1)C1CC1: 0.000
CO/C(=C\c1ccc(C)cc1)C1CC1: 0.055

## C12H18Cl2N2O4S2

CCO[C@H]1[C@H](S(=O)(=O)Nc2cc[nH]c2)C[C@@H](Cl)S[C@]1(Cl)OC: 0.190
CCO[C@H]1[C@H](S(=O)(=O)Nc2cc[nH]c2)C[C@H](Cl)S[C@@]1(Cl)OC: 0.242
CCO[C@H]1[C@H](S(=O)(=O)Nc2cc[nH]c2)C[C@H](Cl)S[C@]1(Cl)OC: 0.289
CCO[C@H]1[C@@H](S(=O)(=O)Nc2cc[nH]c2)C[C@H](Cl)S[C@]1(Cl)OC: 0.000

## C6H5Cl

C#CCC=C=CCl: 0.335
C#CCC#CCCl: 0.381
C#CC=C=CCCl: 0.179
C#CC#CCCCl: 0.000